Enthalpies of homolysis (computed, gas phase, 298.15 K, some bonds left out, machine-learned potential, ±0.5 kcal/mol)

CC(=O)Oc1ccc(O)o1:

bond  radicals formed                              enthalpy of homolysis (kcal/mol)
C-O   acetyl radical (C[C]=O) + [O]c1ccc(O)o1      48.8
C-O   CC(=O)Oc1cc[c]o1 + hydroxyl radical ([OH])   117.7
C-H   [CH2]C(=O)Oc1ccc(O)o1 + hydrogen atom ([H])  98.1
C-H   CC(=O)Oc1[c]cc(O)o1 + hydrogen atom ([H])    121.0
C-H   CC(=O)Oc1c[c]c(O)o1 + hydrogen atom ([H])    121.6
O-H   CC(=O)Oc1ccc([O])o1 + hydrogen atom ([H])    63.7

CC(=O)c1ccc(-c2ccccc2)o1:

bond  radicals formed                                     enthalpy of homolysis (kcal/mol)
C-C   methyl radical ([CH3]) + O=[C]c1ccc(-c2ccccc2)o1    86.6
C-C   acetyl radical (C[C]=O) + [c]1ccc(-c2ccccc2)o1      107.3
C-C   CC(=O)c1cc[c]o1 + phenyl radical ([c]1ccccc1)       127.8
C-H   [CH2]C(=O)c1ccc(-c2ccccc2)o1 + hydrogen atom ([H])  96.2
C-H   CC(=O)c1[c]cc(-c2ccccc2)o1 + hydrogen atom ([H])    120.6
C-H   CC(=O)c1c[c]c(-c2ccccc2)o1 + hydrogen atom ([H])    119.7
C-H   CC(=O)c1ccc(-c2[c]cccc2)o1 + hydrogen atom ([H])    112.8
C-H   CC(=O)c1ccc(-c2c[c]ccc2)o1 + hydrogen atom ([H])    112.8
C-H   CC(=O)c1ccc(-c2cc[c]cc2)o1 + hydrogen atom ([H])    113.2